Conformers, calculated (isolated molecules, atoms numbered as in the SMILES, hydrogens last, ±0.004 eV)

CC(=O)N[C@@H]1COC(=O)[C@@H]1c1ccc(C#N)cc1

conformer: shape | energy above the lowest (eV)
- 1: C1-C2-N4-C5 -170°; C2-N4-C5-C6 -76°; C8-C10-C11-C12 -23° | 0.000
- 2: C1-C2-N4-C5 -169°; C2-N4-C5-C6 -148°; C8-C10-C11-C12 -16° | 0.011
- 3: C1-C2-N4-C5 -173°; C2-N4-C5-C6 -172°; C8-C10-C11-C12 154° | 0.017
- 4: C1-C2-N4-C5 -179°; C2-N4-C5-C6 -82°; C8-C10-C11-C12 154° | 0.057
- 5: C1-C2-N4-C5 173°; C2-N4-C5-C6 58°; C8-C10-C11-C12 -23° | 0.075

CC(=O)N[C@@H]1COC(=O)[C@@H]1c1ccccc1

- 1: C1-C2-N4-C5 -175°; C2-N4-C5-C6 -74°; C8-C10-C11-C12 158° | 0.000
- 2: C1-C2-N4-C5 -172°; C2-N4-C5-C6 -75°; C8-C10-C11-C12 -24° | 0.000
- 3: C1-C2-N4-C5 -173°; C2-N4-C5-C6 -168°; C8-C10-C11-C12 153° | 0.040
- 4: C1-C2-N4-C5 -163°; C2-N4-C5-C6 -143°; C8-C10-C11-C12 -15° | 0.051
- 5: C1-C2-N4-C5 179°; C2-N4-C5-C6 -80°; C8-C10-C11-C12 153° | 0.055

CC(=O)N[C@@H]1COC(=O)[C@H]1c1ccccc1

- 1: C1-C2-N4-C5 -179°; C2-N4-C5-C6 -173°; C8-C10-C11-C12 -175° | 0.000
- 2: C1-C2-N4-C5 177°; C2-N4-C5-C6 64°; C8-C10-C11-C12 -144° | 0.026
- 3: C1-C2-N4-C5 -169°; C2-N4-C5-C6 -63°; C8-C10-C11-C12 -136° | 0.028
- 4: C1-C2-N4-C5 -179°; C2-N4-C5-C6 -74°; C8-C10-C11-C12 -168° | 0.046
- 5: C1-C2-N4-C5 -170°; C2-N4-C5-C6 -68°; C8-C10-C11-C12 120° | 0.052

CC(=O)N[C@@H]1COC(=O)[C@@H]1c1ccco1

- 1: C1-C2-N4-C5 -172°; C2-N4-C5-C6 -75°; C8-C10-C11-C12 -7° | 0.000
- 2: C1-C2-N4-C5 -175°; C2-N4-C5-C6 -74°; C8-C10-C11-C12 123° | 0.038
- 3: C1-C2-N4-C5 -169°; C2-N4-C5-C6 -171°; C8-C10-C11-C12 126° | 0.060
- 4: C1-C2-N4-C5 -177°; C2-N4-C5-C6 -73°; C8-C10-C11-C12 -5° | 0.068

CC(=O)N[C@@H]1COC(=O)[C@H]1c1ccco1

- 1: C1-C2-N4-C5 -170°; C2-N4-C5-C6 -61°; C8-C10-C11-C12 4° | 0.000
- 2: C1-C2-N4-C5 -168°; C2-N4-C5-C6 -61°; C8-C10-C11-C12 0° | 0.003
- 3: C1-C2-N4-C5 -171°; C2-N4-C5-C6 -61°; C8-C10-C11-C12 0° | 0.007
- 4: C1-C2-N4-C5 179°; C2-N4-C5-C6 -74°; C8-C10-C11-C12 -10° | 0.047
- 5: C1-C2-N4-C5 -178°; C2-N4-C5-C6 -177°; C8-C10-C11-C12 -127° | 0.055

CC(=O)N[C@@H]1COC(=O)[C@H]1c1ccncc1

- 1: C1-C2-N4-C5 173°; C2-N4-C5-C6 65°; C8-C10-C11-C12 -146° | 0.000
- 2: C1-C2-N4-C5 178°; C2-N4-C5-C6 64°; C8-C10-C11-C12 36° | 0.001
- 3: C1-C2-N4-C5 -168°; C2-N4-C5-C6 -64°; C8-C10-C11-C12 44° | 0.029
- 4: C1-C2-N4-C5 -171°; C2-N4-C5-C6 -63°; C8-C10-C11-C12 48° | 0.034
- 5: C1-C2-N4-C5 179°; C2-N4-C5-C6 -74°; C8-C10-C11-C12 2° | 0.044